Conformers, computed (gas phase, atoms numbered as in the SMILES, hydrogens last, machine-learned potential, ±0.4 kJ/mol):

C=C(F)c1scnc1OC(=O)[C@]1(C(F)F)NCC[C@H]1OC

| conformer | shape | energy above the lowest (kJ/mol) |
| --- | --- | --- |
| 1 | C1-C2-C4-S5 170°; N7-C8-O9-C10 81°; C8-O9-C10-O11 8°; O9-C10-C12-C13 -67°; C10-C12-C13-F14 58° | 0.0 |
| 2 | C1-C2-C4-S5 7°; N7-C8-O9-C10 81°; C8-O9-C10-O11 5°; O9-C10-C12-C13 -57°; C10-C12-C13-F14 -60° | 8.9 |
| 3 | C1-C2-C4-S5 9°; N7-C8-O9-C10 96°; C8-O9-C10-O11 3°; O9-C10-C12-C13 -71°; C10-C12-C13-F14 56° | 9.2 |
| 4 | C1-C2-C4-S5 168°; N7-C8-O9-C10 78°; C8-O9-C10-O11 7°; O9-C10-C12-C13 90°; C10-C12-C13-F14 -70° | 11.1 |
| 5 | C1-C2-C4-S5 17°; N7-C8-O9-C10 92°; C8-O9-C10-O11 4°; O9-C10-C12-C13 -74°; C10-C12-C13-F14 59° | 12.0 |

C=C(F)n1nc(C(C)C)cc1[Si@](C)(CC=O)CNC

| conformer | shape | energy above the lowest (kJ/mol) |
| --- | --- | --- |
| 1 | C1-C2-N4-N5 -6°; N5-C6-C7-C8 -114°; C10-C11-Si12-C13 0°; C11-Si12-C14-C15 176°; Si12-C14-C15-O16 -84° | 0.0 |
| 2 | C1-C2-N4-N5 -20°; N5-C6-C7-C8 142°; C10-C11-Si12-C13 127°; C11-Si12-C14-C15 67°; Si12-C14-C15-O16 87° | 0.5 |
| 3 | C1-C2-N4-N5 -3°; N5-C6-C7-C8 64°; C10-C11-Si12-C13 0°; C11-Si12-C14-C15 175°; Si12-C14-C15-O16 -83° | 1.3 |
| 4 | C1-C2-N4-N5 15°; N5-C6-C7-C8 -42°; C10-C11-Si12-C13 -4°; C11-Si12-C14-C15 -173°; Si12-C14-C15-O16 -89° | 2.0 |
| 5 | C1-C2-N4-N5 1°; N5-C6-C7-C8 -115°; C10-C11-Si12-C13 -1°; C11-Si12-C14-C15 170°; Si12-C14-C15-O16 87° | 2.1 |

C=C(N(C)C)C(F)(F)c1ncn(CC)c1C(F)(F)F

| conformer | shape | energy above the lowest (kJ/mol) |
| --- | --- | --- |
| 1 | C1-C2-N3-C4 -2°; C1-C2-C6-F7 -103°; C2-C6-C9-N10 122°; C11-N12-C13-C14 -104°; N12-C15-C16-F17 36° | 0.0 |
| 2 | C1-C2-N3-C4 -143°; C1-C2-C6-F7 -22°; C2-C6-C9-N10 -6°; C11-N12-C13-C14 -82°; N12-C15-C16-F17 -54° | 1.3 |
| 3 | C1-C2-N3-C4 142°; C1-C2-C6-F7 23°; C2-C6-C9-N10 2°; C11-N12-C13-C14 -84°; N12-C15-C16-F17 -177° | 1.5 |
| 4 | C1-C2-N3-C4 4°; C1-C2-C6-F7 19°; C2-C6-C9-N10 17°; C11-N12-C13-C14 -107°; N12-C15-C16-F17 -90° | 2.4 |
| 5 | C1-C2-N3-C4 -17°; C1-C2-C6-F7 -136°; C2-C6-C9-N10 -89°; C11-N12-C13-C14 81°; N12-C15-C16-F17 178° | 7.0 |

C=C(N)[C@H](c1nnsn1)N(C=O)[C@H](C)CO

| conformer | shape | energy above the lowest (kJ/mol) |
| --- | --- | --- |
| 1 | C1-C2-N3-H19 -144°; C1-C2-C4-C5 -130°; C2-C4-C5-N6 -95°; C2-C4-N10-C11 -173°; C4-N10-C11-O12 -1°; hydrogen bond N3-H···O16 2.03 Å; hydrogen bond O16-H···N6 1.95 Å | 0.0 |
| 2 | C1-C2-N3-H19 -147°; C1-C2-C4-C5 18°; C2-C4-C5-N6 -104°; C2-C4-N10-C11 -165°; C4-N10-C11-O12 2°; hydrogen bond O16-H···N6 2.08 Å | 5.5 |
| 3 | C1-C2-N3-H19 16°; C1-C2-C4-C5 7°; C2-C4-C5-N6 -72°; C2-C4-N10-C11 -126°; C4-N10-C11-O12 -176°; hydrogen bond O16-H···O12 1.87 Å | 9.8 |
| 4 | C1-C2-N3-H19 20°; C1-C2-C4-C5 5°; C2-C4-C5-N6 93°; C2-C4-N10-C11 48°; C4-N10-C11-O12 179°; hydrogen bond N3-H···O16 2.14 Å | 14.7 |
| 5 | C1-C2-N3-H19 -150°; C1-C2-C4-C5 13°; C2-C4-C5-N6 -78°; C2-C4-N10-C11 -126°; C4-N10-C11-O12 -177°; hydrogen bond O16-H···O12 1.86 Å | 14.7 |

C=C(N)[C@H](c1nnsn1)N(C=O)[C@@H](C)CO

| conformer | shape | energy above the lowest (kJ/mol) |
| --- | --- | --- |
| 1 | C1-C2-N3-H19 155°; C1-C2-C4-C5 -108°; C2-C4-C5-N6 -178°; C2-C4-N10-C11 84°; C4-N10-C11-O12 -3°; hydrogen bond N3-H···O12 2.11 Å; hydrogen bond O16-H···N6 2.05 Å | 0.0 |
| 2 | C1-C2-N3-H19 -147°; C1-C2-C4-C5 8°; C2-C4-C5-N6 -74°; C2-C4-N10-C11 -103°; C4-N10-C11-O12 2° | 5.0 |
| 3 | C1-C2-N3-H19 162°; C1-C2-C4-C5 16°; C2-C4-C5-N6 -81°; C2-C4-N10-C11 46°; C4-N10-C11-O12 -179°; hydrogen bond N3-H···O16 2.08 Å | 16.2 |
| 4 | C1-C2-N3-H19 136°; C1-C2-C4-C5 -122°; C2-C4-C5-N6 143°; C2-C4-N10-C11 -106°; C4-N10-C11-O12 -179°; hydrogen bond N3-H···N9 2.22 Å | 17.5 |
| 5 | C1-C2-N3-H19 162°; C1-C2-C4-C5 24°; C2-C4-C5-N6 75°; C2-C4-N10-C11 -102°; C4-N10-C11-O12 -1° | 20.5 |

C=C(N)[C@@]1(F)CC[C@H](N)CC1

| conformer | shape | energy above the lowest (kJ/mol) |
| --- | --- | --- |
| 1 | C1-C2-N3-H14 17°; C1-C2-C4-F5 -140°; C7-C8-N9-H21 -63°; C2 on C4 equatorial; F5 on C4 axial; N9 on C8 equatorial | 0.0 |
| 2 | C1-C2-N3-H14 -12°; C1-C2-C4-F5 5°; C7-C8-N9-H21 62°; C2 on C4 equatorial; F5 on C4 axial; N9 on C8 equatorial | 7.6 |
| 3 | C1-C2-N3-H14 -18°; C1-C2-C4-F5 138°; C7-C8-N9-H21 51° | 21.1 |
| 4 | C1-C2-N3-H14 -145°; C1-C2-C4-F5 138°; C7-C8-N9-H21 180° | 23.6 |
| 5 | C1-C2-N3-H14 -136°; C1-C2-C4-F5 14°; C7-C8-N9-H21 -170° | 28.5 |